# Computed enthalpies of isomers (gas phase, 298.15 K)

## C10H14O3 (±1 kJ/mol)

isomer: enthalpy above the lowest of these (kJ/mol)
CC(=O)OCC(=O)/C=C/C1CCC1: 0.0
CC(=O)OCC(=O)/C=C\C1CCC1: 6.5

## C9H18NOP (±2 kJ/mol)

CP(C)[C@H]1CC[C@H](C(N)=O)CC1: 0.0
CP(C)CC(=O)NCC1CCC1: 112.7
C=C[C@@H](N/C=C\CCO)P(C)C: 229.4
C=CO[C@@H](/C=C/N(C)C)P(C)C: 278.2

## C12H11F3 (±1 kJ/mol)

Cc1ccc(/C=C/C=C/C(F)(F)F)cc1: 0.0
Cc1ccc(/C=C/C=C\C(F)(F)F)cc1: 10.5
Cc1ccc(/C=C\C=C\C(F)(F)F)cc1: 10.5
Cc1ccc(/C=C\C=C/C(F)(F)F)cc1: 19.9

## C8H14O2 (±0.8 kJ/mol)

COC[C@@H]1CC[C@H]1[C@@H]1CO1: 0.0
COC[C@@H]1CC[C@H]1[C@H]1CO1: 1.5
COC[C@@H]1CC[C@@H]1[C@@H]1CO1: 5.3
COC[C@@H]1CC[C@@H]1[C@H]1CO1: 7.9

## C7H14OS (±0.8 kJ/mol)

C=C[C@@H](C(C)C)[S@@](C)=O: 0.0
C=C[C@@H](C(C)C)[S@](C)=O: 0.8

## C14H22BN3O5 (±1.4 kJ/mol)

ON[C@@H]1CN[C@@H]2C[C@@H](OC/C=C/c3coc(B(O)O)n3)CC[C@H]12: 0.0
ON[C@@H]1CN[C@@H]2C[C@H](OC/C=C/c3coc(B(O)O)n3)CC[C@@H]12: 1.5
ON[C@@H]1CN[C@@H]2C[C@@H](OC/C=C/c3coc(B(O)O)n3)CC[C@@H]12: 3.2
ON[C@@H]1CN[C@@H]2C[C@H](OC/C=C/c3coc(B(O)O)n3)CC[C@H]12: 3.6